# Calculated bond strengths (gas phase, 298.15 K, from a machine-learned potential, ±3 kJ/mol)

## CC(=O)NCCc1cccc(Cl)c1

| bond | radicals formed | bond dissociation enthalpy (kJ/mol) |
| --- | --- | --- |
| C-C | methyl radical ([CH3]) + O=[C]NCCc1cccc(Cl)c1 | 372.3 |
| C-N | acetyl radical (C[C]=O) + [NH]CCc1cccc(Cl)c1 | 407.9 |
| C-N | CC([NH])=O + [CH2]Cc1cccc(Cl)c1 | 407.6 |
| C-C | [CH2]NC(C)=O + [CH2]c1cccc(Cl)c1 | 304.4 |
| C-C | [CH2]CNC(C)=O + Clc1c[c]ccc1 | 439.5 |
| C-Cl | CC(=O)NCCc1c[c]ccc1 + chlorine atom ([Cl]) | 405.9 |
| C-H | [CH2]C(=O)NCCc1cccc(Cl)c1 + hydrogen atom ([H]) | 412.0 |
| N-H | CC(=O)[N]CCc1cccc(Cl)c1 + hydrogen atom ([H]) | 454.2 |
| C-H | CC(=O)N[CH]Cc1cccc(Cl)c1 + hydrogen atom ([H]) | 392.7 |
| C-H | CC(=O)NC[CH]c1cccc(Cl)c1 + hydrogen atom ([H]) | 374.3 |
| C-H | CC(=O)NCCc1[c]ccc(Cl)c1 + hydrogen atom ([H]) | 473.7 |
| C-H | CC(=O)NCCc1c[c]cc(Cl)c1 + hydrogen atom ([H]) | 471.9 |
| C-H | CC(=O)NCCc1cc[c]c(Cl)c1 + hydrogen atom ([H]) | 480.2 |
| C-H | CC(=O)NCCc1[c]c(Cl)ccc1 + hydrogen atom ([H]) | 478.2 |

## CC(=O)NCCc1cccc(N(C)C)c1

| bond | radicals formed | bond dissociation enthalpy (kJ/mol) |
| --- | --- | --- |
| C-C | methyl radical ([CH3]) + CN(C)c1cccc(CCN[C]=O)c1 | 369.9 |
| C-N | acetyl radical (C[C]=O) + CN(C)c1cccc(CC[NH])c1 | 409.5 |
| C-N | CC([NH])=O + [CH2]Cc1cccc(N(C)C)c1 | 409.9 |
| C-C | [CH2]NC(C)=O + [CH2]c1cccc(N(C)C)c1 | 307.0 |
| C-C | [CH2]CNC(C)=O + CN(C)c1c[c]ccc1 | 438.6 |
| C-N | CC(=O)NCCc1c[c]ccc1 + C[N]C | 396.8 |
| C-N | C[N]c1cccc(CCNC(C)=O)c1 + methyl radical ([CH3]) | 292.6 |
| C-H | [CH2]C(=O)NCCc1cccc(N(C)C)c1 + hydrogen atom ([H]) | 411.3 |
| N-H | CC(=O)[N]CCc1cccc(N(C)C)c1 + hydrogen atom ([H]) | 453.9 |
| C-H | CC(=O)N[CH]Cc1cccc(N(C)C)c1 + hydrogen atom ([H]) | 390.9 |
| C-H | CC(=O)NC[CH]c1cccc(N(C)C)c1 + hydrogen atom ([H]) | 370.1 |
| C-H | CC(=O)NCCc1[c]ccc(N(C)C)c1 + hydrogen atom ([H]) | 475.3 |
| C-H | CC(=O)NCCc1c[c]cc(N(C)C)c1 + hydrogen atom ([H]) | 469.1 |
| C-H | CC(=O)NCCc1cc[c]c(N(C)C)c1 + hydrogen atom ([H]) | 466.6 |
| C-H | [CH2]N(C)c1cccc(CCNC(C)=O)c1 + hydrogen atom ([H]) | 377.2 |
| C-H | CC(=O)NCCc1[c]c(N(C)C)ccc1 + hydrogen atom ([H]) | 465.2 |

## CC(=O)NCCc1cccc(S(C)(=O)=O)c1

| bond | radicals formed | bond dissociation enthalpy (kJ/mol) |
| --- | --- | --- |
| C-C | methyl radical ([CH3]) + CS(=O)(=O)c1cccc(CCN[C]=O)c1 | 374.7 |
| C-N | acetyl radical (C[C]=O) + CS(=O)(=O)c1cccc(CC[NH])c1 | 411.8 |
| C-N | CC([NH])=O + [CH2]Cc1cccc(S(C)(=O)=O)c1 | 413.3 |
| C-C | [CH2]NC(C)=O + [CH2]c1cccc(S(C)(=O)=O)c1 | 311.1 |
| C-C | [CH2]CNC(C)=O + CS(=O)(=O)c1c[c]ccc1 | 447.4 |
| C-S | CC(=O)NCCc1c[c]ccc1 + C[S](=O)=O | 353.9 |
| C-S | CC(=O)NCCc1cccc([S](=O)=O)c1 + methyl radical ([CH3]) | 302.5 |
| C-H | [CH2]C(=O)NCCc1cccc(S(C)(=O)=O)c1 + hydrogen atom ([H]) | 414.1 |
| N-H | CC(=O)[N]CCc1cccc(S(C)(=O)=O)c1 + hydrogen atom ([H]) | 454.0 |
| C-H | CC(=O)N[CH]Cc1cccc(S(C)(=O)=O)c1 + hydrogen atom ([H]) | 397.8 |
| C-H | CC(=O)NC[CH]c1cccc(S(C)(=O)=O)c1 + hydrogen atom ([H]) | 375.4 |
| C-H | CC(=O)NCCc1[c]ccc(S(C)(=O)=O)c1 + hydrogen atom ([H]) | 471.9 |
| C-H | CC(=O)NCCc1c[c]cc(S(C)(=O)=O)c1 + hydrogen atom ([H]) | 472.8 |
| C-H | CC(=O)NCCc1cc[c]c(S(C)(=O)=O)c1 + hydrogen atom ([H]) | 481.2 |
| C-H | [CH2]S(=O)(=O)c1cccc(CCNC(C)=O)c1 + hydrogen atom ([H]) | 435.7 |
| C-H | CC(=O)NCCc1[c]c(S(C)(=O)=O)ccc1 + hydrogen atom ([H]) | 474.3 |

## CC(=O)NCCc1cccc(S)c1

| bond | radicals formed | bond dissociation enthalpy (kJ/mol) |
| --- | --- | --- |
| C-C | methyl radical ([CH3]) + O=[C]NCCc1cccc(S)c1 | 371.0 |
| C-N | acetyl radical (C[C]=O) + [NH]CCc1cccc(S)c1 | 408.3 |
| C-N | CC([NH])=O + [CH2]Cc1cccc(S)c1 | 408.1 |
| C-C | [CH2]NC(C)=O + [CH2]c1cccc(S)c1 | 304.7 |
| C-C | [CH2]CNC(C)=O + Sc1c[c]ccc1 | 438.9 |
| C-S | CC(=O)NCCc1c[c]ccc1 + sulfanyl radical ([SH]) | 367.6 |
| C-H | [CH2]C(=O)NCCc1cccc(S)c1 + hydrogen atom ([H]) | 412.5 |
| N-H | CC(=O)[N]CCc1cccc(S)c1 + hydrogen atom ([H]) | 452.7 |
| C-H | CC(=O)N[CH]Cc1cccc(S)c1 + hydrogen atom ([H]) | 391.9 |
| C-H | CC(=O)NC[CH]c1cccc(S)c1 + hydrogen atom ([H]) | 370.4 |
| C-H | CC(=O)NCCc1[c]ccc(S)c1 + hydrogen atom ([H]) | 473.6 |
| C-H | CC(=O)NCCc1c[c]cc(S)c1 + hydrogen atom ([H]) | 470.6 |
| C-H | CC(=O)NCCc1cc[c]c(S)c1 + hydrogen atom ([H]) | 473.2 |
| S-H | CC(=O)NCCc1cccc([S])c1 + hydrogen atom ([H]) | 336.7 |
| C-H | CC(=O)NCCc1[c]c(S)ccc1 + hydrogen atom ([H]) | 472.0 |

## CC(=O)Nc1cccc(CCC(=O)O)c1

| bond | radicals formed | bond dissociation enthalpy (kJ/mol) |
| --- | --- | --- |
| C-C | methyl radical ([CH3]) + O=[C]Nc1cccc(CCC(=O)O)c1 | 366.7 |
| C-N | acetyl radical (C[C]=O) + [NH]c1cccc(CCC(=O)O)c1 | 348.2 |
| C-N | CC([NH])=O + O=C(O)CCc1c[c]ccc1 | 460.5 |
| C-C | CC(=O)Nc1c[c]ccc1 + [CH2]CC(=O)O | 433.1 |
| C-C | [CH2]c1cccc(NC(C)=O)c1 + [CH2]C(=O)O | 313.2 |
| C-C | [CH2]Cc1cccc(NC(C)=O)c1 + O=[C]O | 393.5 |
| C-O | CC(=O)Nc1cccc(CC[C]=O)c1 + hydroxyl radical ([OH]) | 458.3 |
| C-H | [CH2]C(=O)Nc1cccc(CCC(=O)O)c1 + hydrogen atom ([H]) | 410.1 |
| N-H | CC(=O)[N]c1cccc(CCC(=O)O)c1 + hydrogen atom ([H]) | 400.2 |
| C-H | CC(=O)Nc1[c]ccc(CCC(=O)O)c1 + hydrogen atom ([H]) | 473.9 |
| C-H | CC(=O)Nc1c[c]cc(CCC(=O)O)c1 + hydrogen atom ([H]) | 470.5 |
| C-H | CC(=O)Nc1cc[c]c(CCC(=O)O)c1 + hydrogen atom ([H]) | 472.8 |
| C-H | CC(=O)Nc1cccc([CH]CC(=O)O)c1 + hydrogen atom ([H]) | 373.1 |
| C-H | CC(=O)Nc1cccc(C[CH]C(=O)O)c1 + hydrogen atom ([H]) | 393.5 |
| O-H | CC(=O)Nc1cccc(CCC([O])=O)c1 + hydrogen atom ([H]) | 458.8 |
| C-H | CC(=O)Nc1[c]c(CCC(=O)O)ccc1 + hydrogen atom ([H]) | 467.9 |

## CC(=O)Nc1cccc(CCC(C)(C)C)c1

| bond | radicals formed | bond dissociation enthalpy (kJ/mol) |
| --- | --- | --- |
| C-C | methyl radical ([CH3]) + CC(C)(C)CCc1cccc(N[C]=O)c1 | 366.6 |
| C-N | acetyl radical (C[C]=O) + CC(C)(C)CCc1cccc([NH])c1 | 347.0 |
| C-N | CC([NH])=O + CC(C)(C)CCc1c[c]ccc1 | 458.9 |
| C-C | CC(=O)Nc1c[c]ccc1 + [CH2]CC(C)(C)C | 429.1 |
| C-C | [CH2]c1cccc(NC(C)=O)c1 + [CH2]C(C)(C)C | 324.4 |
| C-C | [CH2]Cc1cccc(NC(C)=O)c1 + tert-butyl radical (C[C](C)C) | 362.6 |
| C-C | C[C](C)CCc1cccc(NC(C)=O)c1 + methyl radical ([CH3]) | 360.4 |
| C-H | [CH2]C(=O)Nc1cccc(CCC(C)(C)C)c1 + hydrogen atom ([H]) | 409.4 |
| N-H | CC(=O)[N]c1cccc(CCC(C)(C)C)c1 + hydrogen atom ([H]) | 401.2 |
| C-H | CC(=O)Nc1[c]ccc(CCC(C)(C)C)c1 + hydrogen atom ([H]) | 473.5 |
| C-H | CC(=O)Nc1c[c]cc(CCC(C)(C)C)c1 + hydrogen atom ([H]) | 471.2 |
| C-H | CC(=O)Nc1cc[c]c(CCC(C)(C)C)c1 + hydrogen atom ([H]) | 474.1 |
| C-H | CC(=O)Nc1cccc([CH]CC(C)(C)C)c1 + hydrogen atom ([H]) | 365.8 |
| C-H | CC(=O)Nc1cccc(C[CH]C(C)(C)C)c1 + hydrogen atom ([H]) | 417.7 |
| C-H | [CH2]C(C)(C)CCc1cccc(NC(C)=O)c1 + hydrogen atom ([H]) | 426.1 |
| C-H | CC(=O)Nc1[c]c(CCC(C)(C)C)ccc1 + hydrogen atom ([H]) | 473.1 |

## CC(=O)Nc1cccc(CCC(C)C)c1

| bond | radicals formed | bond dissociation enthalpy (kJ/mol) |
| --- | --- | --- |
| C-C | methyl radical ([CH3]) + CC(C)CCc1cccc(N[C]=O)c1 | 366.9 |
| C-N | acetyl radical (C[C]=O) + CC(C)CCc1cccc([NH])c1 | 347.1 |
| C-N | CC([NH])=O + CC(C)CCc1c[c]ccc1 | 459.3 |
| C-C | CC(=O)Nc1c[c]ccc1 + [CH2]CC(C)C | 431.9 |
| C-C | [CH2]c1cccc(NC(C)=O)c1 + [CH2]C(C)C | 325.1 |
| C-C | [CH2]Cc1cccc(NC(C)=O)c1 + isopropyl radical (C[CH]C) | 369.3 |
| C-C | C[CH]CCc1cccc(NC(C)=O)c1 + methyl radical ([CH3]) | 369.3 |
| C-H | [CH2]C(=O)Nc1cccc(CCC(C)C)c1 + hydrogen atom ([H]) | 410.5 |
| N-H | CC(=O)[N]c1cccc(CCC(C)C)c1 + hydrogen atom ([H]) | 403.3 |
| C-H | CC(=O)Nc1[c]ccc(CCC(C)C)c1 + hydrogen atom ([H]) | 473.6 |
| C-H | CC(=O)Nc1c[c]cc(CCC(C)C)c1 + hydrogen atom ([H]) | 471.1 |
| C-H | CC(=O)Nc1cc[c]c(CCC(C)C)c1 + hydrogen atom ([H]) | 473.7 |
| C-H | CC(=O)Nc1cccc([CH]CC(C)C)c1 + hydrogen atom ([H]) | 365.2 |
| C-H | CC(=O)Nc1cccc(C[CH]C(C)C)c1 + hydrogen atom ([H]) | 416.1 |
| C-H | C[C](C)CCc1cccc(NC(C)=O)c1 + hydrogen atom ([H]) | 402.7 |
| C-H | [CH2]C(C)CCc1cccc(NC(C)=O)c1 + hydrogen atom ([H]) | 424.8 |
| C-H | CC(=O)Nc1[c]c(CCC(C)C)ccc1 + hydrogen atom ([H]) | 474.4 |

## CC(=O)Nc1cccc(CCC2CC2)c1

| bond | radicals formed | bond dissociation enthalpy (kJ/mol) |
| --- | --- | --- |
| C-C | methyl radical ([CH3]) + O=[C]Nc1cccc(CCC2CC2)c1 | 366.7 |
| C-N | acetyl radical (C[C]=O) + [NH]c1cccc(CCC2CC2)c1 | 346.9 |
| C-N | CC([NH])=O + [c]1cccc(CCC2CC2)c1 | 459.1 |
| C-C | CC(=O)Nc1c[c]ccc1 + [CH2]CC1CC1 | 432.5 |
| C-C | [CH2]c1cccc(NC(C)=O)c1 + [CH2]C1CC1 | 314.7 |
| C-C | [CH2]Cc1cccc(NC(C)=O)c1 + [CH]1CC1 | 415.5 |
| C-H | [CH2]C(=O)Nc1cccc(CCC2CC2)c1 + hydrogen atom ([H]) | 410.1 |
| N-H | CC(=O)[N]c1cccc(CCC2CC2)c1 + hydrogen atom ([H]) | 399.7 |
| C-H | CC(=O)Nc1[c]ccc(CCC2CC2)c1 + hydrogen atom ([H]) | 473.4 |
| C-H | CC(=O)Nc1c[c]cc(CCC2CC2)c1 + hydrogen atom ([H]) | 471.0 |
| C-H | CC(=O)Nc1cc[c]c(CCC2CC2)c1 + hydrogen atom ([H]) | 473.6 |
| C-H | CC(=O)Nc1cccc([CH]CC2CC2)c1 + hydrogen atom ([H]) | 373.6 |
| C-H | CC(=O)Nc1cccc(C[CH]C2CC2)c1 + hydrogen atom ([H]) | 405.2 |
| C-H | CC(=O)Nc1cccc(CC[C]2CC2)c1 + hydrogen atom ([H]) | 444.4 |
| C-H | CC(=O)Nc1cccc(CCC2[CH]C2)c1 + hydrogen atom ([H]) | 456.5 |
| C-H | CC(=O)Nc1[c]c(CCC2CC2)ccc1 + hydrogen atom ([H]) | 472.9 |